**Enthalpies of isomers, computed (gas phase, 298.15 K)**

C8H12O2 (±0.8 kJ/mol)

isomer	ΔH relative to the lowest isomer listed (kJ/mol)
O=C[C@H]1C=CCC[C@H]1CO	1.9
O=C[C@H]1C=CCC[C@@H]1CO	0.0

C6H12ClNO (±0.8 kJ/mol)

isomer	ΔH relative to the lowest isomer listed (kJ/mol)
ON[C@H]1CCCC[C@H]1Cl	6.0
ON[C@H]1CCCC[C@@H]1Cl	0.0

C14H19NO2S (±3 kJ/mol)

isomer	ΔH relative to the lowest isomer listed (kJ/mol)
CSCC[C@H]1CO[C@@]2(NCc3ccccc3)O[C@@H]12	131.0
C=C[C@@H](C[C@@H](C=C)S(C)(=O)=O)c1ccc(N)cc1	107.7
CC(C)[C@H]1C[C@@H]1S(=O)(=O)c1ccnc2c1CCC2	81.6
C[C@H]1CO[C@H](Oc2ccccc2)[C@@H]2SCNC[C@H]21	41.8
CC(=O)N(CS[C@H]1CCCOC1)c1ccccc1	0.0

C18H20N2O3 (±4 kJ/mol)

isomer	ΔH relative to the lowest isomer listed (kJ/mol)
C(#C[C@H]1CC[C@H](C#C[C@@H]2NCCCO2)O1)[C@@H]1Cc2ncoc2C1	541.5
O=C(Nc1cccc(CO)c1)[C@H]1CC[C@@H]1COc1ccccn1	83.8
CC(=O)c1cc(Nc2ccccc2)cc(C(N)=O)c1OC(C)C	0.0